Calculated positions (Å), relaxed positions (Å), forces (eV/Å, ±0.009) and work on the way back, half of force times distance (eV), distorted molecules. Atoms in the order of the SMILES, hydrogens last

C=CC/C=C/C=C\Oc1ccccc1

atom  x (Å)   y (Å)   z (Å)   x0 (Å)  y0 (Å)  z0 (Å)  Fx (eV/Å)  Fy (eV/Å)  Fz (eV/Å)  work (eV)
C1    3.744   0.490   -4.822  3.698   0.646   -4.818  5.300      1.006      -1.810     -0.047
C2    2.803   0.731   -4.008  2.628   0.720   -4.028  -8.435     -0.790     -0.362     0.746
C3    2.745   0.927   -2.608  2.681   0.964   -2.547  -1.461     4.297      6.241      0.317
C4    2.263   -0.156  -1.662  2.180   -0.222  -1.779  0.229      -2.855     -2.008     0.202
C5    1.122   -0.232  -0.902  1.095   -0.210  -0.994  5.837      12.188     -7.739     0.411
C6    0.599   -1.145  -0.275  0.623   -1.374  -0.270  4.344      -14.042    0.375      1.661
C7    -0.308  -1.434  0.489   -0.463  -1.395  0.510   -8.541     3.686      3.867      0.774
O8    -1.220  -0.240  0.523   -1.284  -0.304  0.616   -2.158     -1.053     2.142      0.202
C9    -2.098  -0.218  1.670   -1.952  -0.142  1.804   7.387      -1.153     2.137      0.639
C10   -3.169  0.539   1.861   -3.160  0.544   1.749   4.861      -0.102     -18.952    1.083
C11   -3.825  0.713   2.797   -3.872  0.767   2.919   -12.554    5.021      20.854     1.703
C12   -3.445  0.403   4.304   -3.386  0.306   4.140   5.899      -3.011     -8.880     1.048
C13   -2.137  -0.359  4.164   -2.173  -0.370  4.182   -4.152     2.223      1.770      0.078
C14   -1.483  -0.499  2.939   -1.445  -0.594  3.018   -0.542     -1.586     -0.367     0.051
H15   4.765   0.751   -4.346  4.696   0.780   -4.420  -1.194     -0.951     -1.247     0.074
H16   3.667   0.394   -5.922  3.605   0.453   -5.877  -0.026     -0.174     1.060      0.020
H17   1.614   0.625   -4.358  1.640   0.575   -4.452  3.099      0.185      0.272      0.023
H18   2.029   1.957   -2.159  2.073   1.834   -2.292  1.710      -2.581     -2.035     0.332
H19   3.672   1.237   -2.125  3.713   1.187   -2.264  0.654      -0.038     -0.504     0.049
H20   2.870   -1.076  -1.951  2.736   -1.147  -1.901  -0.862     0.610      1.128      0.064
H21   0.656   0.748   -0.969  0.529   0.707   -0.877  -0.452     0.131      0.501      0.049
H22   1.151   -2.218  -0.570  1.174   -2.301  -0.365  -0.838     2.210      1.004      0.002
H23   -0.835  -2.187  0.975   -0.788  -2.276  1.048   0.240      -1.821     0.396      0.101
H24   -3.624  0.975   0.872   -3.525  0.888   0.792   0.927      -0.737     1.470      0.019
H25   -4.789  1.370   2.854   -4.812  1.298   2.876   1.745      -1.294     -0.838     0.017
H26   -3.969  0.436   5.156   -3.944  0.478   5.049   -2.047     0.449      2.680      -0.160
H27   -1.786  -0.790  5.104   -1.780  -0.719  5.127   0.573      0.159      -0.527     0.001
H28   -0.568  -1.051  3.065   -0.487  -1.093  3.055   0.459      0.022      -0.627     0.021

Sum of the work: 9.481 eV. Energy above the relaxed shape: 9.432 eV

O=C/C=N\C[C@H]1CO1

atom  x (Å)   y (Å)   z (Å)   x0 (Å)  y0 (Å)  z0 (Å)  Fx (eV/Å)  Fy (eV/Å)  Fz (eV/Å)  work (eV)
O1    -1.714  2.617   0.522   -1.784  2.662   0.521   -4.100     13.209     4.543      0.438
C2    -1.454  1.588   0.316   -1.430  1.563   0.162   4.208      -14.387    -6.932     0.764
C3    -0.470  1.350   -0.875  -0.370  1.425   -0.883  3.049      3.873      -0.750     0.301
N4    0.169   0.347   -1.331  0.141   0.361   -1.364  -1.335     0.035      0.047      0.018
C5    -0.361  -0.912  -0.813  -0.288  -0.929  -0.850  8.749      -2.106     -2.619     0.386
C6    0.404   -1.260  0.477   0.408   -1.273  0.445   0.982      1.379      -1.605     0.019
C7    1.772   -0.678  0.845   1.639   -0.620  0.875   -5.470     -0.256     -0.107     0.355
O8    0.313   -0.213  1.386   0.375   -0.277  1.465   2.013      -1.136     0.640      0.124
H9    -1.822  0.555   0.456   -1.876  0.656   0.587   -1.132     0.540      2.085      0.194
H10   -0.044  2.431   -1.251  -0.014  2.380   -1.263  -1.128     -2.375     0.735      0.039
H11   -0.159  -1.717  -1.650  -0.022  -1.686  -1.586  -0.081     1.287      1.678      0.068
H12   -1.306  -0.891  -0.760  -1.367  -0.990  -0.695  -7.076     0.004      1.232      0.256
H13   0.331   -2.289  0.711   0.205   -2.276  0.803   -0.664     -0.859     1.113      0.087
H14   2.269   -1.147  1.622   2.315   -1.143  1.537   0.977      -0.732     1.143      -0.028
H15   2.157   0.090   0.289   2.067   0.150   0.248   1.005      1.524      -1.203     0.025

Sum of the work: 3.047 eV. Energy above the relaxed shape: 3.035 eV

C=C/C=C/OCC(=C)[Si](C)(C)C

atom  x (Å)   y (Å)   z (Å)   x0 (Å)  y0 (Å)  z0 (Å)  Fx (eV/Å)  Fy (eV/Å)  Fz (eV/Å)  work (eV)
C1    3.697   2.428   3.257   3.776   2.446   3.171   2.221      1.861      0.067      0.102
C2    2.780   2.635   2.346   2.728   2.636   2.359   -1.285     -3.780     0.477      0.035
C3    1.819   1.676   1.853   1.834   1.582   1.917   4.509      -5.539     3.705      0.413
C4    0.810   1.906   1.108   0.809   1.850   1.093   -1.756     -2.973     -0.659     0.089
O5    -0.124  1.097   0.605   -0.103  0.988   0.595   -0.707     -2.350     0.622      0.118
C6    0.006   -0.456  1.038   0.040   -0.376  0.990   1.876      3.889      -4.343     0.292
C7    -0.962  -1.202  0.302   -1.012  -1.179  0.285   -0.876     0.096      -2.722     0.046
C8    -1.688  -2.024  1.020   -1.739  -2.055  0.988   -2.826     -1.714     -4.251     0.167
Si9   -1.216  -1.059  -1.628  -1.227  -0.962  -1.572  1.810      4.540      2.274      0.274
C10   -2.109  0.584   -1.903  -2.202  0.586   -1.934  -4.318     -1.582     -2.288     0.235
C11   -2.236  -2.312  -2.212  -2.138  -2.447  -2.244  9.750      -5.292     -5.052     0.916
C12   0.430   -0.744  -2.469  0.474   -0.843  -2.335  2.038      -1.451     4.261      0.402
H13   3.969   1.479   3.596   4.018   1.462   3.551   0.252      -1.317     0.568      0.005
H14   4.392   3.275   3.469   4.410   3.266   3.469   -0.763     -0.863     0.237      -0.003
H15   2.527   3.545   2.103   2.517   3.636   1.996   -0.710     5.125      -1.515     0.318
H16   2.102   0.542   2.191   2.022   0.579   2.276   -0.939     2.692      -0.726     0.057
H17   0.775   2.838   0.812   0.621   2.855   0.738   -1.195     4.750      -1.907     0.203
H18   0.993   -0.610  0.628   1.040   -0.717  0.703   0.537      -0.470     0.568      0.059
H19   -0.116  -0.522  2.031   -0.053  -0.454  2.078   0.010      -0.008     3.571      0.084
H20   -2.494  -2.687  0.579   -2.472  -2.696  0.517   1.137      0.781      0.502      -0.007
H21   -1.482  -2.165  1.971   -1.619  -2.165  2.062   0.551      -0.508     4.688      0.176
H22   -1.655  1.443   -1.544  -1.671  1.467   -1.578  1.286      1.542      0.369      0.002
H23   -3.194  0.646   -1.426  -3.175  0.556   -1.441  2.001      -0.447     -0.801     0.045
H24   -2.371  0.665   -3.092  -2.373  0.694   -3.007  0.849      0.044      2.669      0.113
H25   -3.052  -2.443  -1.834  -3.153  -2.509  -1.848  -9.244     -1.410     4.078      0.485
H26   -1.572  -3.572  -2.064  -1.624  -3.377  -2.003  -1.843     3.666      -0.100     0.402
H27   -2.232  -2.342  -3.294  -2.216  -2.378  -3.330  -0.457     0.280      -0.295     -0.003
H28   1.079   -1.646  -2.004  1.057   -1.747  -2.153  -1.010     1.430      -2.012     0.089
H29   0.400   -0.586  -3.515  0.406   -0.702  -3.416  0.365      -0.256     -0.944     -0.031
H30   0.997   0.093   -1.915  1.024   0.005   -1.924  -1.265     -0.739     -1.041     0.020

Sum of the work: 5.100 eV. Energy above the relaxed shape: 5.309 eV

CC(=O)NCC(=O)/C=C\[Si](C)(C)C

atom  x (Å)   y (Å)   z (Å)   x0 (Å)  y0 (Å)  z0 (Å)  Fx (eV/Å)  Fy (eV/Å)  Fz (eV/Å)  work (eV)
C1    -4.735  2.117   0.088   -4.807  2.143   0.090   -4.396     0.238      0.978      0.162
C2    -3.620  2.164   -0.860  -3.647  2.181   -0.872  0.617      0.076      -1.088     -0.001
O3    -3.698  2.799   -1.915  -3.683  2.806   -1.919  0.392      -0.486     0.856      0.000
N4    -2.528  1.413   -0.530  -2.557  1.462   -0.511  -2.221     -0.215     2.587      0.052
C5    -1.389  1.432   -1.346  -1.399  1.405   -1.350  -1.249     -0.072     -0.391     0.008
C6    -0.422  0.577   -0.720  -0.338  0.545   -0.709  4.057      -0.981     -0.250     0.185
O7    -0.493  -0.026  0.318   -0.532  0.003   0.364   -1.680     -0.288     1.507      0.063
C8    0.881   0.420   -1.402  0.928   0.413   -1.458  -0.462     2.215      -4.156     0.098
C9    1.892   -0.314  -1.017  1.974   -0.307  -1.016  3.557      -0.593     -1.224     0.143
Si10  2.137   -1.313  0.504   2.190   -1.320  0.566   1.865      -0.613     0.657      0.072
C11   2.125   -0.323  2.037   2.099   -0.254  2.093   -0.297     2.350      2.194      0.146
C12   1.010   -2.725  0.617   1.008   -2.762  0.620   -0.655     0.082      -0.864     -0.002
C13   3.916   -2.003  0.394   3.931   -1.992  0.428   0.139      2.096      1.224      0.033
H14   -5.661  1.553   -0.403  -5.621  1.586   -0.370  2.065      0.992      0.824      0.071
H15   -4.621  1.659   1.099   -4.553  1.680   1.040   0.454      0.214      -0.913     0.045
H16   -5.196  3.157   0.270   -5.151  3.159   0.258   1.026      -1.404     -0.413     0.024
H17   -2.550  0.877   0.406   -2.517  0.944   0.351   0.480      1.235      -2.370     0.114
H18   -1.618  0.979   -2.317  -1.637  0.996   -2.336  0.135      0.303      -0.205     0.003
H19   -1.019  2.443   -1.498  -0.987  2.402   -1.535  0.222      0.038      -0.161     0.006
H20   1.041   0.928   -2.442  0.973   0.941   -2.405  -0.743     -0.584     1.898      0.057
H21   2.857   -0.294  -1.756  2.836   -0.305  -1.680  -2.400     -0.062     1.763      0.093
H22   2.377   -0.805  3.011   2.383   -0.844  2.967   -0.052     -0.312     -0.947     0.027
H23   1.136   0.163   2.273   1.097   0.138   2.253   0.777      -0.472     -0.507     -0.004
H24   2.853   0.546   2.028   2.794   0.585   2.022   -0.660     -0.875     -0.356     0.003
H25   0.003   -2.359  0.730   -0.023  -2.433  0.720   -0.411     -0.124     0.001      0.010
H26   1.255   -3.351  1.424   1.250   -3.401  1.471   0.326      -0.699     1.295      0.047
H27   1.084   -3.353  -0.256  1.096   -3.368  -0.282  -0.148     -0.142     -0.499     0.007
H28   4.177   -2.579  1.276   4.177   -2.614  1.289   -0.170     -0.235     0.124      0.005
H29   4.060   -2.590  -0.454  4.052   -2.605  -0.467  0.255      -1.175     -1.508     0.018
H30   4.698   -1.194  0.360   4.665   -1.186  0.381   -0.824     -0.508     -0.060     0.011

Sum of the work: 1.494 eV. Energy above the relaxed shape: 1.521 eV